## Bond lengths and angles, calculated (gas phase, atoms numbered as in the SMILES, hydrogens last)

### COCc1cc(C)[nH]n1

bond,length (Å)
C1-O2,1.411
O2-C3,1.416
C3-C4,1.494
C4:C5,1.413
C5:C6,1.376
C6-C7,1.489
C6:N8,1.355
N8:N9,1.348
N9:C4,1.328

angle,value (degrees)
C1-O2-C3,111.9
O2-C3-C4,112.7
C3-C4-C5,128.2
C3-C4-N9,120.5
C5-C4-N9,111.3
C4-C5-C6,105.3
C5-C6-C7,131.9
C5-C6-N8,105.6
C7-C6-N8,122.5
C6-N8-N9,113.5
N8-N9-C4,104.3

### C=C(O)/C=C/c1ccc(F)cc1

bond,length (Å)
C1=C2,1.341
C2-O3,1.365
C2-C4,1.453
C4=C5,1.342
C5-C6,1.463
C6:C7,1.401
C7:C8,1.386
C8:C9,1.385
C9-F10,1.343
C9:C11,1.381
C11:C12,1.390
C12:C6,1.398

angle,value (degrees)
C1-C2-O3,123.4
C1-C2-C4,122.9
O3-C2-C4,113.7
C2-C4-C5,123.4
C4-C5-C6,126.3
C5-C6-C7,123.2
C5-C6-C12,118.7
C7-C6-C12,118.1
C6-C7-C8,121.2
C7-C8-C9,118.7
C8-C9-F10,118.8
C8-C9-C11,122.1
F10-C9-C11,119.1
C9-C11-C12,118.3

### CP(C)C[C@](N)(C#N)c1ccco1

bond,length (Å)
C1-P2,1.835
P2-C3,1.835
P2-C4,1.854
C4-C5,1.541
C5-N6,1.455
C5-C7,1.480
C7#N8,1.156
C5-C9,1.506
C9:C10,1.357
C10:C11,1.433
C11:C12,1.354
C12:O13,1.361
O13:C9,1.360

angle,value (degrees)
C1-P2-C3,99.2
C1-P2-C4,97.2
C3-P2-C4,101.1
P2-C4-C5,113.0
C4-C5-N6,108.8
C4-C5-C7,108.1
C4-C5-C9,110.2
N6-C5-C7,107.7
N6-C5-C9,113.2
C7-C5-C9,108.6
C5-C7-N8,179.1
C5-C9-C10,132.8
C5-C9-O13,116.7
C10-C9-O13,110.5

### COC(=O)[C@H]1CCC[C@H]2CN[C@]21F

bond,length (Å)
C1-O2,1.432
O2-C3,1.343
C3=O4,1.204
C3-C5,1.509
C5-C6,1.533
C6-C7,1.526
C7-C8,1.525
C8-C9,1.526
C9-C10,1.549
C10-N11,1.479
N11-C12,1.429
C12-F13,1.413
C12-C5,1.510
C12-C9,1.538

angle,value (degrees)
C1-O2-C3,114.4
O2-C3-O4,123.2
O2-C3-C5,110.8
O4-C3-C5,126.0
C3-C5-C6,111.8
C3-C5-C12,111.2
C6-C5-C12,111.0
C5-C6-C7,110.2
C6-C7-C8,110.6
C7-C8-C9,112.2
C8-C9-C10,113.4
C8-C9-C12,113.0
C10-C9-C12,84.4
C9-C10-N11,86.9